Electron affinities of radicals (calculated, isolated molecules, 298.15 K, ±2 kJ/mol):

radical: anion | electron affinity (kJ/mol)
- CC(=O)O[CH]S(=O)(=O)NC[N+](=O)[O-]: CC(=O)O[CH-]S(=O)(=O)NC[N+](=O)[O-] | 237
- [CH2]C(=O)OCS(=O)(=O)NC[N+](=O)[O-]: [CH2-]C(=O)OCS(=O)(=O)NC[N+](=O)[O-] | 284
- CC(=O)OCS(=O)(=O)[N]C[N+](=O)[O-]: CC(=O)OCS(=O)(=O)[N-]C[N+](=O)[O-] | 407